Distorted molecules: calculated positions (Å), relaxed positions (Å), forces (eV/Å, ±0.009) and work on the way back, half of force times distance (eV); atoms in the order of the SMILES, hydrogens last

C[Si](C)(C)c1cccc(OP(=O)(O)O)c1

atom x y z x0 y0 z0 Fx Fy Fz work
C1 -2.98 -0.43 -2.08 -2.90 -0.41 -2.08 1.99 3.71 1.48 0.12
Si2 -1.10 -0.68 -1.72 -1.10 -0.71 -1.69 -0.16 -0.17 -0.60 -0.01
C3 -0.01 0.42 -2.88 -0.03 0.36 -2.79 2.11 -5.72 1.29 0.21
C4 -0.72 -2.56 -1.88 -0.69 -2.51 -1.94 -1.77 2.56 -3.87 0.15
C5 -0.65 -0.21 0.05 -0.78 -0.26 0.10 -6.04 -4.46 -2.89 0.43
C6 -1.47 -0.72 0.99 -1.52 -0.85 1.13 -3.91 -5.24 7.25 0.95
C7 -1.21 -0.60 2.58 -1.29 -0.54 2.46 -1.08 0.42 -7.89 0.53
C8 -0.29 0.37 2.73 -0.28 0.36 2.81 0.15 -0.48 8.58 0.35
C9 0.46 0.92 1.83 0.45 0.94 1.79 0.91 2.28 -3.72 0.09
O10 1.42 1.94 2.22 1.42 1.88 2.16 -3.06 -1.70 -0.13 0.05
P11 2.83 1.56 1.82 2.93 1.66 1.78 5.38 4.98 -1.87 0.56
O12 3.26 1.48 0.39 3.27 1.52 0.37 -1.23 -0.32 1.91 -0.03
O13 3.41 0.45 2.71 3.32 0.42 2.68 1.07 -2.63 -0.40 0.00
O14 3.56 2.91 2.59 3.60 2.88 2.51 -1.48 -3.46 0.06 0.02
C15 0.14 0.66 0.51 0.22 0.65 0.45 8.86 7.46 -0.71 0.34
H16 -3.20 -0.71 -3.07 -3.13 -0.68 -3.11 -0.26 0.10 -1.61 0.02
H17 -3.54 -1.08 -1.48 -3.55 -1.01 -1.43 -0.96 -0.73 1.29 0.01
H18 -3.23 0.73 -1.83 -3.17 0.64 -1.93 0.21 -2.91 -0.81 0.18
H19 1.10 0.26 -2.60 1.03 0.23 -2.57 -1.66 -0.06 -0.56 0.05
H20 -0.17 1.37 -2.67 -0.27 1.42 -2.67 -1.15 4.53 0.25 0.17
H21 -0.20 0.04 -3.86 -0.18 0.10 -3.84 0.06 0.52 -0.71 0.01
H22 0.28 -2.58 -1.74 0.36 -2.71 -1.74 3.18 -0.63 0.74 0.17
H23 -0.87 -2.83 -3.00 -0.90 -2.82 -2.97 -0.07 0.19 1.86 0.03
H24 -1.26 -3.17 -1.24 -1.28 -3.14 -1.28 -0.99 -1.21 1.14 -0.03
H25 -2.42 -1.55 0.97 -2.31 -1.56 0.89 2.71 2.34 -1.14 0.18
H26 -1.82 -1.13 3.24 -1.87 -1.01 3.24 -0.47 -0.26 0.90 0.00
H27 -0.03 0.65 3.81 -0.07 0.61 3.83 -0.33 -0.34 -1.44 0.00
H28 4.05 -0.09 2.14 3.98 -0.13 2.25 -1.34 1.05 1.29 0.10
H29 3.77 3.56 1.96 3.90 3.54 1.88 0.39 1.19 -1.35 0.07
H30 0.80 1.24 -0.28 0.83 1.14 -0.29 -1.08 -1.01 1.67 0.03

Sum of the work: 4.73 eV. Energy above the relaxed shape: 4.99 eV

C=C/C=C(\Cc1ccccc1)C(=O)C1CC1

atom x y z x0 y0 z0 Fx Fy Fz work
C1 -3.32 -1.69 2.04 -3.32 -1.69 2.04 -0.04 -0.07 -0.01 0.00
C2 -2.51 -0.70 1.63 -2.51 -0.70 1.63 0.10 0.09 -0.04 0.00
C3 -1.87 -0.72 0.33 -1.87 -0.72 0.33 -0.11 -0.22 -0.02 0.00
C4 -1.04 0.21 -0.18 -1.04 0.21 -0.18 0.60 0.68 -0.90 0.00
C5 -0.62 1.46 0.55 -0.62 1.46 0.55 -0.01 0.05 0.07 0.00
C6 0.80 1.35 1.06 0.80 1.35 1.06 0.01 0.00 0.01 0.00
C7 1.07 0.64 2.24 1.07 0.64 2.24 0.00 0.00 -0.01 0.00
C8 2.37 0.52 2.71 2.37 0.52 2.71 0.00 0.00 -0.01 0.00
C9 3.42 1.10 2.01 3.42 1.10 2.01 -0.02 -0.01 0.02 0.00
C10 3.16 1.80 0.83 3.16 1.80 0.83 0.00 0.00 0.01 0.00
C11 1.86 1.92 0.37 1.86 1.92 0.37 0.00 0.02 0.01 0.00
C12 -0.50 0.09 -1.56 -0.50 0.09 -1.56 2.26 5.04 -2.78 0.00
O13 0.05 1.27 -2.23 -0.04 1.07 -2.12 -3.04 -6.63 3.74 1.01
C14 -0.50 -1.23 -2.25 -0.50 -1.23 -2.25 0.19 1.04 0.09 0.00
C15 -0.86 -1.20 -3.73 -0.86 -1.20 -3.73 0.07 0.05 -0.20 0.00
C16 0.55 -1.42 -3.32 0.55 -1.42 -3.32 0.03 0.01 -0.18 0.00
H17 -3.53 -2.54 1.41 -3.53 -2.54 1.41 0.00 0.02 0.02 0.00
H18 -3.79 -1.66 3.01 -3.79 -1.66 3.01 0.01 0.00 -0.01 0.00
H19 -2.32 0.13 2.29 -2.32 0.13 2.29 0.00 -0.01 -0.01 0.00
H20 -2.11 -1.58 -0.29 -2.11 -1.58 -0.29 -0.02 0.00 0.01 0.00
H21 -0.69 2.30 -0.14 -0.69 2.30 -0.14 0.01 -0.02 -0.04 0.00
H22 -1.29 1.66 1.38 -1.29 1.66 1.38 0.01 -0.01 0.01 0.00
H23 0.25 0.19 2.78 0.25 0.19 2.78 0.00 0.00 0.01 0.00
H24 2.56 -0.03 3.62 2.56 -0.03 3.62 0.00 0.00 0.01 0.00
H25 4.43 1.00 2.37 4.43 1.00 2.37 0.01 0.00 0.00 0.00
H26 3.98 2.25 0.28 3.98 2.25 0.28 0.00 0.01 0.00 0.00
H27 1.66 2.46 -0.55 1.66 2.46 -0.55 -0.02 -0.01 -0.02 0.00
H28 -0.79 -2.10 -1.69 -0.79 -2.10 -1.69 -0.01 0.06 0.11 0.00
H29 -1.43 -2.04 -4.11 -1.43 -2.04 -4.11 -0.01 -0.03 0.03 0.00
H30 -1.11 -0.23 -4.12 -1.11 -0.23 -4.12 0.01 -0.03 0.04 0.00
H31 1.24 -0.60 -3.45 1.24 -0.60 -3.45 -0.03 0.01 0.03 0.00
H32 0.96 -2.42 -3.41 0.96 -2.42 -3.41 -0.01 -0.03 0.03 0.00

Sum of the work: 1.01 eV. Energy above the relaxed shape: 1.32 eV

FCS

atom x y z x0 y0 z0 Fx Fy Fz work
F1 -0.30 -1.38 -0.55 -0.30 -1.40 -0.53 -1.12 -2.14 0.02 0.02
C2 0.17 -0.16 -0.42 0.23 -0.14 -0.39 3.70 -0.31 2.68 0.15
S3 0.21 0.50 1.28 0.23 0.43 1.30 -0.47 -0.20 -0.35 0.00
H4 -0.31 0.47 -1.02 -0.34 0.54 -1.03 -2.18 2.59 -2.38 0.14
H5 1.23 -0.18 -0.70 1.27 -0.17 -0.71 -0.21 0.12 0.06 0.00
H6 -1.10 0.78 1.36 -1.07 0.73 1.35 0.28 -0.06 -0.02 0.01

Sum of the work: 0.31 eV. Energy above the relaxed shape: 0.27 eV

OC[C@@H](CC1CCC1)C1CC1

atom x y z x0 y0 z0 Fx Fy Fz work
O1 -0.65 2.75 1.98 -0.67 2.66 1.98 -0.55 0.39 -0.62 -0.01
C2 0.42 2.52 1.14 0.46 2.37 1.16 4.26 -7.15 7.00 0.69
C3 0.45 0.80 0.62 0.46 0.96 0.60 0.28 3.95 2.22 0.30
C4 -0.70 0.82 -0.44 -0.73 0.73 -0.34 -2.93 -8.20 12.09 1.02
C5 -0.94 -0.59 -0.72 -0.89 -0.69 -0.81 4.64 -3.36 -3.28 0.43
C6 -1.91 -1.14 -1.69 -2.16 -1.07 -1.60 -5.53 -0.96 6.42 0.95
C7 -2.05 -2.51 -0.74 -2.17 -2.43 -0.85 10.27 4.71 -7.03 -0.04
C8 -1.22 -1.83 0.25 -1.27 -1.78 0.22 -5.45 8.89 -3.73 0.41
C9 1.80 0.56 0.01 1.77 0.70 -0.09 -3.70 4.74 -6.53 0.71
C10 2.40 -0.78 -0.10 2.39 -0.67 -0.09 -0.59 1.59 0.83 0.09
C11 2.99 0.57 0.70 3.00 0.44 0.73 2.90 -3.17 1.78 0.25
H12 -1.33 2.57 1.35 -1.45 2.69 1.43 -1.81 0.06 0.12 0.12
H13 1.35 2.49 1.95 1.33 2.51 1.80 -1.85 0.58 -2.67 0.22
H14 0.56 3.08 0.35 0.53 3.09 0.34 0.53 3.31 -4.05 0.03
H15 0.41 0.28 1.67 0.37 0.27 1.45 -0.73 0.47 -2.12 0.25
H16 -0.45 1.41 -1.07 -0.63 1.40 -1.20 2.39 6.91 -8.21 0.28
H17 -1.59 0.96 0.15 -1.66 1.01 0.18 -0.65 1.85 0.07 0.07
H18 0.03 -0.80 -1.20 -0.01 -1.01 -1.37 0.09 -0.80 -0.02 0.08
H19 -2.96 -0.61 -1.48 -3.01 -0.45 -1.29 1.14 -0.46 1.29 0.06
H20 -2.27 -1.02 -2.58 -2.11 -1.09 -2.68 0.77 -0.07 -6.03 0.37
H21 -2.84 -2.81 -0.48 -3.13 -2.83 -0.53 -10.66 -4.06 2.85 1.52
H22 -1.40 -3.22 -1.29 -1.63 -3.19 -1.41 -0.68 -0.19 0.63 0.04
H23 -1.61 -1.43 1.12 -1.86 -1.35 1.03 -2.27 0.84 1.67 0.24
H24 -0.67 -2.43 0.62 -0.47 -2.38 0.65 8.85 -6.82 4.03 0.77
H25 1.79 1.34 -1.00 1.92 1.28 -1.00 0.27 -2.28 2.27 0.09
H26 2.97 -0.89 -1.00 2.92 -1.00 -0.97 -0.26 -0.96 -0.09 0.06
H27 1.58 -1.41 0.34 1.86 -1.44 0.45 1.88 -0.40 -0.28 0.25
H28 2.79 0.37 1.74 2.88 0.40 1.80 0.95 0.50 0.69 0.07
H29 4.01 0.80 0.30 3.94 0.86 0.40 -1.54 0.10 0.71 0.09

Sum of the work: 9.41 eV. Energy above the relaxed shape: 9.61 eV